Relaxed molecules: calculated positions (Å); atoms in the order of the SMILES, hydrogens last

**O=C(O)C[SiH2]CCO**

atom  x (Å)   y (Å)   z (Å)
O1    0.678   2.035   0.463
C2    -0.130  1.563   1.235
O3    -1.046  2.333   1.846
C4    -0.271  0.124   1.571
Si5   -1.142  -0.799  0.155
C6    0.042   -1.508  -1.100
C7    1.046   -0.540  -1.726
O8    2.016   -0.104  -0.795
H9    -0.905  3.232   1.522
H10   0.720   -0.311  1.688
H11   -0.844  0.007   2.487
H12   -1.933  -1.889  0.762
H13   -2.067  0.161   -0.487
H14   -0.572  -1.955  -1.890
H15   0.597   -2.328  -0.638
H16   1.585   -1.048  -2.526
H17   0.529   0.314   -2.175
H18   1.700   0.713   -0.389

Angles: O1–C2–O3 121°, O1–C2–C4 126°, O3–C2–C4 113°, C2–C4–Si5 110°, C4–Si5–C6 113°, Si5–C6–C7 117°, C6–C7–O8 112°

**Fc1ccc(/C=C\CS)cc1**

atom  x (Å)   y (Å)   z (Å)
F1    0.527   1.348   -3.954
C2    0.135   0.957   -2.730
C3    -1.145  0.460   -2.566
C4    -1.538  0.059   -1.295
C5    -0.669  0.134   -0.202
C6    -1.154  -0.313  1.114
C7    -0.468  -0.938  2.081
C8    0.965   -1.343  2.028
S9    2.010   -0.327  3.127
C10   0.607   0.668   -0.411
C11   1.018   1.077   -1.674
H12   -1.810  0.395   -3.414
H13   -2.538  -0.329  -1.150
H14   -2.208  -0.135  1.295
H15   -0.991  -1.181  2.998
H16   1.359   -1.322  1.017
H17   1.085   -2.353  2.419
H18   1.526   0.858   2.738
H19   1.288   0.791   0.420
H20   2.000   1.493   -1.841

Angles: F1–C2–C3 119°, F1–C2–C11 119°, C3–C2–C11 122°, C2–C3–C4 118°, C3–C4–C5 122°, C4–C5–C6 119°, C4–C5–C10 118°, C6–C5–C10 123°, C5–C6–C7 128°, C6–C7–C8 126°, C7–C8–S9 112°, C5–C10–C11 121°, C2–C11–C10 119°

C6=C7 Z: C5 and C8 on the same side

**C=C(C)[C@@H]1NC(=O)[C@@H]1OC**

atom  x (Å)   y (Å)   z (Å)
C1    -1.942  1.154   0.786
C2    -1.228  0.035   0.911
C3    -1.832  -1.335  0.855
C4    0.255   0.049   1.121
N5    0.905   1.355   1.190
C6    1.607   1.242   0.024
O7    2.310   2.000   -0.592
C8    1.127   -0.221  -0.146
O9    0.401   -0.528  -1.291
C10   1.243   -0.607  -2.433
H11   -1.475  2.128   0.807
H12   -3.011  1.114   0.638
H13   -2.911  -1.282  0.728
H14   -1.408  -1.896  0.022
H15   -1.620  -1.892  1.771
H16   0.518   -0.602  1.958
H17   0.786   2.131   1.821
H18   1.934   -0.940  0.027
H19   1.980   -1.406  -2.313
H20   1.761   0.337   -2.603
H21   0.600   -0.832  -3.278

Angles: C1–C2–C3 123°, C1–C2–C4 122°, C3–C2–C4 114°, C2–C4–N5 117°, C2–C4–C8 116°, N5–C4–C8 87°, C4–N5–C6 97°, N5–C6–O7 133°, N5–C6–C8 91°, O7–C6–C8 136°, C4–C8–C6 85°, C4–C8–O9 115°, C6–C8–O9 117°, C8–O9–C10 111°

**CC(=O)N/C=C\c1cccc(CC#N)c1**

atom  x (Å)   y (Å)   z (Å)
C1    2.794   -1.904  1.834
C2    3.134   -0.780  0.891
O3    4.256   -0.347  0.737
N4    2.055   -0.282  0.191
C5    2.196   0.685   -0.793
C6    1.201   1.254   -1.495
C7    -0.234  0.996   -1.344
C8    -1.077  1.028   -2.461
C9    -2.430  0.747   -2.338
C10   -2.973  0.419   -1.098
C11   -2.156  0.406   0.026
C12   -2.725  0.069   1.389
C13   -1.772  -0.719  2.173
N14   -0.968  -1.323  2.744
C15   -0.805  0.713   -0.100
H16   3.534   -1.929  2.627
H17   1.796   -1.800  2.258
H18   2.839   -2.845  1.288
H19   1.154   -0.697  0.357
H20   3.228   0.943   -0.976
H21   1.497   1.933   -2.283
H22   -0.658  1.259   -3.432
H23   -3.064  0.766   -3.212
H24   -4.023  0.175   -1.011
H25   -2.960  0.975   1.950
H26   -3.649  -0.499  1.287
H27   -0.191  0.753   0.790

Angles: C1–C2–O3 124°, C1–C2–N4 114°, O3–C2–N4 122°, C2–N4–C5 122°, N4–C5–C6 126°, C5–C6–C7 127°, C6–C7–C8 120°, C6–C7–C15 122°, C8–C7–C15 118°, C7–C8–C9 121°, C8–C9–C10 120°, C9–C10–C11 120°, C10–C11–C12 121°, C10–C11–C15 120°, C12–C11–C15 120°, C11–C12–C13 111°, C12–C13–N14 176°, C7–C15–C11 121°

C5=C6 Z: N4 and C7 on the same side

**COP(=O)(OC)O[C@@H](C)CCC(=O)O**

atom  x (Å)   y (Å)   z (Å)
C1    2.224   -1.617  -1.730
O2    1.569   -0.395  -1.350
P3    -0.008  -0.371  -1.281
O4    -0.598  -1.624  -0.816
O5    -0.542  0.008   -2.700
C6    -0.117  1.219   -3.341
O7    -0.279  0.924   -0.448
C8    0.307   1.169   0.864
C9    -0.328  2.444   1.364
C10   0.110   -0.022  1.788
C11   -1.359  -0.391  2.017
C12   -1.477  -1.817  2.513
O13   -1.720  -2.101  3.655
O14   -1.259  -2.764  1.592
H15   1.899   -2.428  -1.083
H16   3.286   -1.439  -1.615
H17   1.996   -1.860  -2.766
H18   -0.506  2.077   -2.800
H19   0.970   1.265   -3.381
H20   -0.527  1.190   -4.344
H21   1.376   1.317   0.701
H22   0.099   2.710   2.329
H23   -0.146  3.259   0.665
H24   -1.402  2.319   1.479
H25   0.585   0.217   2.741
H26   0.650   -0.876  1.379
H27   -1.912  -0.295  1.082
H28   -1.814  0.255   2.762
H29   -1.078  -2.370  0.716

Angles: C1–O2–P3 119°, O2–P3–O4 114°, O2–P3–O5 108°, O2–P3–O7 102°, O4–P3–O5 111°, O4–P3–O7 118°, O5–P3–O7 103°, P3–O5–C6 121°, P3–O7–C8 123°, O7–C8–C9 106°, O7–C8–C10 111°, C9–C8–C10 114°, C8–C10–C11 114°, C10–C11–C12 111°, C11–C12–O13 123°, C11–C12–O14 115°, O13–C12–O14 121°

C8 [C@@H]: H21, C9, C10 clockwise seen from O7

**CN(/C=C\C1CC1)Cc1ccco1**

atom  x (Å)   y (Å)   z (Å)
C1    1.189   -2.535  -0.032
N2    0.182   -1.533  0.272
C3    -0.592  -1.176  -0.850
C4    -1.728  -0.466  -0.809
C5    -2.392  -0.001  0.423
C6    -2.587  1.482   0.663
C7    -3.762  0.611   0.332
C8    0.711   -0.403  1.044
C9    1.706   0.438   0.320
C10   1.591   1.556   -0.442
C11   2.905   1.860   -0.924
C12   3.718   0.903   -0.417
O13   3.010   0.025   0.343
H14   1.697   -2.824  0.886
H15   0.702   -3.416  -0.446
H16   1.944   -2.181  -0.744
H17   -0.222  -1.523  -1.810
H18   -2.198  -0.227  -1.754
H19   -2.190  -0.599  1.302
H20   -2.494  1.848   1.674
H21   -2.227  2.152   -0.104
H22   -4.193  0.703   -0.654
H23   -4.468  0.392   1.119
H24   1.167   -0.804  1.950
H25   -0.119  0.234   1.337
H26   0.676   2.089   -0.636
H27   3.203   2.679   -1.555
H28   4.773   0.716   -0.490

Angles: C1–N2–C3 113°, C1–N2–C8 113°, C3–N2–C8 115°, N2–C3–C4 125°, C3–C4–C5 125°, C4–C5–C6 120°, C4–C5–C7 119°, C6–C5–C7 60°, C5–C6–C7 60°, C5–C7–C6 61°, N2–C8–C9 115°, C8–C9–C10 133°, C8–C9–O13 117°, C10–C9–O13 110°, C9–C10–C11 107°, C10–C11–C12 106°, C11–C12–O13 111°, C9–O13–C12 107°

C3=C4 Z: N2 and C5 on the same side